## Electron affinities of radicals, computed (gas phase, 298.15 K, machine-learned potential, ±3 kJ/mol)

| radical | anion | electron affinity (kJ/mol) |
| --- | --- | --- |
| COC(=O)[CH]NS(=O)(=O)c1cccc(OC)c1 | COC(=O)[CH-]NS(=O)(=O)c1cccc(OC)c1 | 212.3 |
| COC(=O)C[N]S(=O)(=O)c1cccc(OC)c1 | COC(=O)C[N-]S(=O)(=O)c1cccc(OC)c1 | 334.6 |